Reaction enthalpies from bond strengths, calculated (isolated molecules, 298.15 K, bond dissociation enthalpies in kJ/mol, ±3 kJ/mol)

O=C(OCC(F)(F)F)c1cccc(CO)c1 + methane, C → COC(=O)c1cccc(CO)c1 + CC(F)(F)F: ΔH -5 kJ/mol
  broken: O-C in O=C(OCC(F)(F)F)c1cccc(CO)c1 368, C-H in methane, C 438
  formed: O-C in COC(=O)c1cccc(CO)c1 367, C-H in CC(F)(F)F 444

CS(=O)(=O)C1CCC(c2ccccc2)CC1 + chlorine, ClCl → hydrogen chloride, Cl + O=S(=O)(CCl)C1CCC(c2ccccc2)CC1: ΔH -99 kJ/mol
  broken: H-C in CS(=O)(=O)C1CCC(c2ccccc2)CC1 436, Cl-Cl in chlorine, ClCl 242
  formed: H-Cl in hydrogen chloride, Cl 431, C-Cl in O=S(=O)(CCl)C1CCC(c2ccccc2)CC1 346

NC(=O)c1cncc([N+](=O)[O-])c1 + ammonia, N → N[N+](=O)[O-] + 3-carbamoylpyridine, NC(=O)c1cccnc1: ΔH 55 kJ/mol
  broken: N-C in NC(=O)c1cncc([N+](=O)[O-])c1 296, N-H in ammonia, N 449
  formed: N-N in N[N+](=O)[O-] 215, C-H in 3-carbamoylpyridine, NC(=O)c1cccnc1 475